Geometry of CN(C)CBB(O)O, C3H11B2NO2, calculated (gas phase, Å, at the energy minimum)

Rotational constants (GHz): 3.847, 1.112, 1.024

19
CN(C)CBB(O)O C3H11B2NO2
C 2.143 0.528 -0.517
N 0.728 0.373 -0.216
C -0.025 1.468 -0.813
C 0.212 -0.904 -0.723
B -1.111 -1.422 -0.070
B -1.634 -0.747 1.425
O -0.842 0.147 2.078
O -2.824 -1.108 1.989
H 2.336 0.500 -1.599
H 2.499 1.481 -0.127
H 2.708 -0.273 -0.044
H -1.082 1.361 -0.576
H 0.087 1.486 -1.906
H 0.322 2.418 -0.410
H 0.233 -0.936 -1.824
H 0.906 -1.704 -0.409
H -1.621 -2.369 -0.587
H -0.070 0.346 1.509
H -2.966 -0.645 2.820